Calculated conformers (gas phase, atoms numbered as in the SMILES, hydrogens last, ±0.4 kJ/mol)

COc1ccc(C2=C[C@@H]3C=CC[C@H]2C3)cc1:

conformer,shape,energy above the lowest (kJ/mol)
1,C1-O2-C3-C4 -179°; C5-C6-C7-C8 -16°,0.00
2,C1-O2-C3-C4 179°; C5-C6-C7-C8 165°,0.79
3,C1-O2-C3-C4 88°; C5-C6-C7-C8 -13°,13.06

C[S@@](=O)C1=C[C@@H]2C=CC[C@H]1C2:

conformer,shape,energy above the lowest (kJ/mol)
1,C1-S2-C4-C5 -118°,0.00
2,C1-S2-C4-C5 119°,3.59